**Vibrations of Clc1ccc(/C=C\[C@H]2C[C@@H]2c2ccco2)cc1, C15H13ClO, calculated (isolated molecules, harmonic)**

Frequencies (harmonic, cm-1): 22, 31, 45, 53, 84, 128, 147, 189, 249, 282, 300, 336, 352, 396, 419, 450, 468, 548, 602, 610, 636, 643, 689, 719, 725, 747, 764, 808, 816, 844, 860, 874, 879, 882, 898, 919, 965, 972, 983, 994, 997, 1032, 1033, 1081, 1098, 1108, 1115, 1119, 1125, 1152, 1173, 1200, 1219, 1220, 1229, 1260, 1268, 1310, 1324, 1334, 1393, 1423, 1432, 1464, 1500, 1532, 1553, 1609, 1642, 1648, 1687, 3141, 3146, 3162, 3164, 3176, 3180, 3198, 3211, 3212, 3238, 3258, 3269, 3291
Zero-point energy: 149.0 kcal/mol
Entropy at 298.15 K (vibrations below 60 cm^-1 counted as 60): 513.6 J/(mol K)
Rotational constants (GHz): 0.623, 0.239, 0.181